## Conformers of CCN(c1ccc(Cl)nn1)[C@H](O)S(N)(=O)=O (computed, gas phase, atoms numbered as in the SMILES, hydrogens last, ±0.004 eV)

conformer: shape, energy above the lowest (eV)
1: C1-C2-N3-C4 -96°; C2-N3-C4-C5 18°; C2-N3-C11-O12 -145°; N3-C11-O12-H25 -54°; N3-C11-S13-N14 106°; hydrogen bond O12-H···N10 1.94 Å, 0.000
2: C1-C2-N3-C4 78°; C2-N3-C4-C5 3°; C2-N3-C11-O12 -134°; N3-C11-O12-H25 -58°; N3-C11-S13-N14 29°; hydrogen bond O12-H···N10 1.93 Å, 0.180